Vibrations, computed (gas phase, harmonic)

C[C@@H]1[C@@H]2NCO[C@H]2[C@@H](C(N)=O)C[C@H]1OC(F)(F)F, C10H15F3N2O3

Harmonic vibrations (cm^-1): 36, 46, 55, 78, 111, 122, 151, 179, 187, 202, 238, 262, 294, 330, 339, 373, 383, 405, 458, 472, 501, 514, 530, 576, 620, 631, 633, 679, 687, 710, 730, 755, 824, 839, 858, 882, 900, 950, 975, 994, 1000, 1012, 1053, 1058, 1071, 1110, 1116, 1128, 1142, 1143, 1176, 1178, 1196, 1253, 1259, 1267, 1276, 1300, 1318, 1328, 1345, 1349, 1378, 1385, 1393, 1396, 1409, 1416, 1419, 1434, 1445, 1467, 1480, 1508, 1517, 1542, 1631, 1762, 2991, 3028, 3045, 3046, 3047, 3057, 3060, 3078, 3118, 3128, 3132, 3136, 3553, 3560, 3707
Zero-point energy: 698.9 kJ/mol
Entropy at 298.15 K (vibrations below 60 cm^-1 counted as 60): 535.7 J/(mol K)
Rotational constants (GHz): 0.662, 0.335, 0.270

C[C@@H]1[C@@H]2NCO[C@H]2[C@H](C(N)=O)C[C@@H]1OC(F)(F)F, C10H15F3N2O3

Harmonic vibrations (cm^-1): 17, 22, 55, 64, 86, 120, 164, 180, 193, 200, 238, 258, 269, 286, 325, 348, 357, 368, 406, 453, 488, 511, 552, 581, 621, 629, 635, 644, 692, 697, 721, 746, 816, 881, 888, 903, 911, 934, 956, 1007, 1028, 1037, 1052, 1066, 1084, 1117, 1128, 1146, 1154, 1165, 1177, 1184, 1213, 1223, 1243, 1267, 1275, 1288, 1316, 1326, 1332, 1344, 1369, 1378, 1387, 1390, 1403, 1412, 1422, 1435, 1441, 1481, 1495, 1511, 1519, 1540, 1637, 1759, 2991, 3004, 3025, 3050, 3055, 3066, 3066, 3071, 3121, 3126, 3135, 3140, 3506, 3569, 3720
Zero-point energy: 697.5 kJ/mol
Entropy at 298.15 K (vibrations below 60 cm^-1 counted as 60): 545.3 J/(mol K)
Rotational constants (GHz): 0.641, 0.267, 0.209

N[C@@]1(/C=N/O)CCCCN1C(F)(F)F, C7H12F3N3O

Harmonic vibrations (cm^-1): 30, 75, 102, 136, 203, 216, 226, 240, 258, 294, 328, 338, 360, 385, 406, 413, 449, 501, 514, 536, 582, 605, 689, 704, 782, 834, 858, 892, 912, 936, 952, 975, 995, 1014, 1060, 1073, 1090, 1116, 1129, 1160, 1194, 1226, 1249, 1274, 1296, 1303, 1317, 1337, 1367, 1378, 1397, 1405, 1430, 1435, 1481, 1489, 1497, 1513, 1669, 1704, 3039, 3041, 3046, 3052, 3088, 3094, 3106, 3141, 3143, 3501, 3579, 3842
Zero-point energy: 544.3 kJ/mol
Entropy at 298.15 K (vibrations below 60 cm^-1 counted as 60): 468.9 J/(mol K)
Rotational constants (GHz): 0.826, 0.669, 0.442

N[C@@]1(/C=N\O)CCCCN1C(F)(F)F, C7H12F3N3O

Harmonic vibrations (cm^-1): 47, 74, 105, 148, 203, 212, 239, 274, 276, 286, 319, 336, 369, 395, 412, 454, 470, 512, 537, 578, 602, 607, 691, 726, 810, 819, 845, 886, 900, 912, 916, 940, 988, 1013, 1061, 1071, 1079, 1114, 1139, 1156, 1192, 1221, 1235, 1290, 1300, 1314, 1327, 1352, 1366, 1373, 1381, 1399, 1404, 1436, 1483, 1490, 1498, 1514, 1677, 1708, 3038, 3044, 3045, 3051, 3092, 3101, 3110, 3126, 3198, 3513, 3598, 3847
Zero-point energy: 545.8 kJ/mol
Entropy at 298.15 K (vibrations below 60 cm^-1 counted as 60): 464.4 J/(mol K)
Rotational constants (GHz): 0.890, 0.661, 0.457

CC(C)(CN[C@@]12CCC[C@@]13NCOC[C@@H]3S2)c1cscc1Br, C16H23BrN2OS2

Harmonic vibrations (cm^-1): 24, 32, 39, 73, 84, 113, 117, 145, 150, 184, 196, 212, 224, 232, 243, 251, 268, 285, 290, 310, 336, 347, 350, 363, 377, 386, 423, 432, 485, 494, 515, 528, 562, 582, 606, 623, 657, 674, 686, 701, 742, 762, 817, 825, 856, 857, 864, 872, 887, 907, 916, 939, 950, 959, 967, 974, 997, 1013, 1023, 1044, 1049, 1064, 1074, 1092, 1128, 1137, 1148, 1152, 1163, 1188, 1202, 1207, 1218, 1232, 1240, 1248, 1261, 1277, 1293, 1294, 1317, 1327, 1345, 1354, 1365, 1375, 1378, 1387, 1399, 1403, 1413, 1425, 1441, 1470, 1483, 1487, 1490, 1498, 1503, 1506, 1512, 1518, 1527, 1528, 1532, 1545, 2961, 3021, 3028, 3031, 3033, 3040, 3040, 3043, 3050, 3074, 3098, 3106, 3107, 3117, 3118, 3129, 3132, 3136, 3155, 3190, 3260, 3530, 3538
Zero-point energy: 986.3 kJ/mol
Entropy at 298.15 K (vibrations below 60 cm^-1 counted as 60): 630.3 J/(mol K)
Rotational constants (GHz): 0.385, 0.110, 0.100

OCCc1cnsn1, C4H6N2OS

Harmonic vibrations (cm^-1): 28, 146, 177, 268, 327, 480, 527, 534, 598, 672, 730, 816, 850, 882, 898, 934, 1022, 1075, 1104, 1180, 1222, 1261, 1327, 1360, 1402, 1419, 1445, 1472, 1512, 1535, 3019, 3040, 3085, 3108, 3220, 3789
Zero-point energy: 277.9 kJ/mol
Entropy at 298.15 K (vibrations below 60 cm^-1 counted as 60): 359.0 J/(mol K)
Rotational constants (GHz): 4.185, 1.155, 0.936